Computed isomers (isolated molecules, 298.15 K):

**C12H11NO3 (±0.011 eV)**

isomer,enthalpy above the lowest of these (eV)
C=C/C=C(\Oc1ccccc1)C(=O)C(N)=O,0.000
C=C/C=C(/Oc1ccccc1)C(=O)C(N)=O,0.169

**C6H9N5OS (±0.02 eV)**

isomer,enthalpy above the lowest of these (eV)
CS[C@H](C#N)COc1nn[nH]c1N,0.000
CN1C[C@H](C(=O)c2nn[nH]n2)CS1,0.415
CN/C(=N\O)c1cnc(SC)nn1,0.852
C#Cn1nc(SC)nc1NCNO,2.107